Enthalpies of isomers, computed (isolated molecules, 298.15 K)

C8H16O3Si (±0.01 eV)

| isomer | ΔH relative to the lowest isomer listed (eV) |
| --- | --- |
| C[Si](C)(C)/C=C\[C@H](O)CC(=O)O | 0.063 |
| C[Si](C)(C)/C=C/[C@H](O)CC(=O)O | 0.000 |

C8H11NO3 (±0.02 eV)

| isomer | ΔH relative to the lowest isomer listed (eV) |
| --- | --- |
| C=C[C@H]1C[C@@H]([N+](=O)[O-])CCC1=O | 2.789 |
| C#C[C@H]1CN(C(=O)OC)CCO1 | 1.691 |
| C#CCN[C@H](CC(C)=O)C(=O)O | 1.175 |
| CC(=O)NCC#CCOC(C)=O | 0.839 |
| CC(=O)Nc1ccc(CCO)o1 | 0.000 |